Calculated reaction thermochemistry (isolated molecules, 298.15 K, from a machine-learned potential, ±1 kcal/mol)

{"reaction": "CCOc1ccc2nc(S(N)(=O)=O)cnc2c1C(C)C + ClCl -> CCOc1cc(Cl)c2nc(S(N)(=O)=O)cnc2c1C(C)C + Cl", "type": "chlorination of the aromatic ring", "delta_h_kcal_per_mol": -25.9, "delta_g_kcal_per_mol": -25.6}
{"reaction": "CCOc1ccc2nc(S(N)(=O)=O)cnc2c1C(C)C + ClCl -> CCOc1ccc2nc(S(N)(=O)=O)cnc2c1C(C)(C)Cl + Cl", "type": "chlorination of a saturated carbon", "delta_h_kcal_per_mol": -22.5, "delta_g_kcal_per_mol": -21.3}
{"reaction": "CCOc1ccc2ncn(C(F)(F)F)c2n1 + ClCl -> FC(F)(F)n1cnc2ccc(OCCCl)nc21 + Cl", "type": "chlorination of a saturated carbon", "delta_h_kcal_per_mol": -26.8, "delta_g_kcal_per_mol": -25.7}
{"reaction": "CCOc1ccc2ncn(C(F)(F)F)c2n1 + O[N+](=O)[O-] -> CCOc1ccc2nc([N+](=O)[O-])n(C(F)(F)F)c2n1 + O", "type": "nitration of the aromatic ring with nitric acid", "delta_h_kcal_per_mol": -16.1, "delta_g_kcal_per_mol": -14.3}
{"reaction": "CCOc1ccc2noc(C(=O)OB(O)O)c2c1B(O)O + ClCl -> O=C(OB(O)O)c1onc2ccc(OCCCl)c(B(O)O)c12 + Cl", "type": "chlorination of a saturated carbon", "delta_h_kcal_per_mol": -23.1, "delta_g_kcal_per_mol": -22.7}
{"reaction": "CCOc1ccc2noc(C(=O)OB(O)O)c2c1B(O)O + ClCl -> CCOc1cc(Cl)c2noc(C(=O)OB(O)O)c2c1B(O)O + Cl", "type": "chlorination of the aromatic ring", "delta_h_kcal_per_mol": -25.2, "delta_g_kcal_per_mol": -24.4}
{"reaction": "CCOc1ccc[nH]1 + ClCl -> CCOc1cc(Cl)c[nH]1 + Cl", "type": "chlorination of the aromatic ring", "delta_h_kcal_per_mol": -27.6, "delta_g_kcal_per_mol": -27.3}
{"reaction": "CCOc1ccc[nH]1 + O[N+](=O)[O-] -> CCOc1ccc([N+](=O)[O-])[nH]1 + O", "type": "nitration of the aromatic ring with nitric acid", "delta_h_kcal_per_mol": -32.9, "delta_g_kcal_per_mol": -31.3}
{"reaction": "CCOc1cccc(C(=O)Nc2cccc(C(C)=O)c2)n1 + ClCl -> CC(=O)c1cccc(NC(=O)c2cccc(OC(C)Cl)n2)c1 + Cl", "type": "chlorination of a saturated carbon", "delta_h_kcal_per_mol": -31.6, "delta_g_kcal_per_mol": -30.4}
{"reaction": "CCOc1cccc(CSC2CCC2)n1 + OO -> CCOc1cccc(CS(=O)C2CCC2)n1 + O", "type": "oxidation of the sulfur atom with hydrogen peroxide", "delta_h_kcal_per_mol": -53.8, "delta_g_kcal_per_mol": -52.4}
{"reaction": "CCOc1cccc(CSC2CCC2)n1 + ClCl -> CCOc1nc(CSC2CCC2)ccc1Cl + Cl", "type": "chlorination of the aromatic ring", "delta_h_kcal_per_mol": -27.2, "delta_g_kcal_per_mol": -27.0}